# Reaction enthalpies from bond strengths (computed, isolated molecules, 298.15 K, bond dissociation enthalpies in kJ/mol, from a machine-learned potential, ±2 kJ/mol)

NC1CCCCC1N + hydrogen chloride (Cl) -> NC1CCCCC1Cl + ammonia (N)
Broken: C-N in NC1CCCCC1N 369.1, Cl-H in hydrogen chloride (Cl) 431.1
Formed: C-Cl in NC1CCCCC1Cl 367.1, N-H in ammonia (N) 448.6
ΔH = 800.2 - 815.7 = -15.5 kJ/mol